Acidities (computed, isolated molecules, 298.15 K, machine-learned potential, ±2 kJ/mol):

N#CC1CCCC(C#N)O1

ion formed	atom	deprotonation enthalpy (kJ/mol)
N#C[C-]1CCCC(C#N)O1	C	1519.5

COC(=O)CC=NCC(N)=O

ion formed	atom	deprotonation enthalpy (kJ/mol)
COC(=O)[CH-]C=NCC(N)=O	C	1409.6
COC(=O)CC=N[CH-]C(N)=O	C	1487.9
COC(=O)CC=NCC([NH-])=O	N	1502.9

C=CCC(=O)c1cccc(OC)c1

ion formed	atom	deprotonation enthalpy (kJ/mol)
C=C[CH-]C(=O)c1cccc(OC)c1	C	1454.7